## Bond dissociation enthalpies, computed (gas phase, 298.15 K, ±0.5 kcal/mol)

### CC(C)(C)CC(=O)CN[N+](=O)[O-]

bond	radicals formed	bond dissociation enthalpy (kcal/mol)
N-N	CC(C)(C)CC(=O)C[NH] + O=[N+][O-]	50.4
C-C	CC(C)(C)C[C]=O + [CH2]N[N+](=O)[O-]	77.1
C-C	C[C](C)C + [CH2]C(=O)CN[N+](=O)[O-]	81.0
C-H	CC(C)(C)CC(=O)[CH]N[N+](=O)[O-] + [H]	83.2
C-N	[CH2]C(=O)CC(C)(C)C + [NH][N+](=O)[O-]	85.2
C-C	[CH2]C(C)(C)C + O=[C]CN[N+](=O)[O-]	86.3
C-C	[CH3] + C[C](C)CC(=O)CN[N+](=O)[O-]	86.4
C-H	CC(C)(C)[CH]C(=O)CN[N+](=O)[O-] + [H]	92.3
C-H	[CH2]C(C)(C)CC(=O)CN[N+](=O)[O-] + [H]	102.8
N-H	CC(C)(C)CC(=O)C[N][N+](=O)[O-] + [H]	102.8

### CC(C)(C)CC(=O)COS(C)(=O)=O

bond	radicals formed	bond dissociation enthalpy (kcal/mol)
C-S	CC(C)(C)CC(=O)CO[S](=O)=O + [CH3]	78.2
O-S	CC(C)(C)CC(=O)C[O] + C[S](=O)=O	81.4
C-O	[CH2]C(=O)CC(C)(C)C + CS([O])(=O)=O	81.6
C-C	C[C](C)C + [CH2]C(=O)COS(C)(=O)=O	81.9
C-C	CC(C)(C)C[C]=O + [CH2]OS(C)(=O)=O	83.0
C-C	[CH2]C(C)(C)C + CS(=O)(=O)OC[C]=O	86.4
C-C	[CH3] + C[C](C)CC(=O)COS(C)(=O)=O	87.2
C-H	CC(C)(C)CC(=O)[CH]OS(C)(=O)=O + [H]	92.1
C-H	CC(C)(C)[CH]C(=O)COS(C)(=O)=O + [H]	93.3
C-H	[CH2]C(C)(C)CC(=O)COS(C)(=O)=O + [H]	102.7
C-H	[CH2]S(=O)(=O)OCC(=O)CC(C)(C)C + [H]	104.6

### CC(C)(C)CC(=O)CS

bond	radicals formed	bond dissociation enthalpy (kcal/mol)
C-S	[CH2]C(=O)CC(C)(C)C + [SH]	68.4
C-C	CC(C)(C)C[C]=O + [CH2]S	76.1
C-C	C[C](C)C + [CH2]C(=O)CS	80.6
C-H	CC(C)(C)CC(=O)[CH]S + [H]	81.2
C-C	[CH2]C(C)(C)C + O=[C]CS	84.2
C-C	[CH3] + C[C](C)CC(=O)CS	86.4
S-H	CC(C)(C)CC(=O)C[S] + [H]	87.9
C-H	CC(C)(C)[CH]C(=O)CS + [H]	92.2
C-H	[CH2]C(C)(C)CC(=O)CS + [H]	102.5